# Isomers (computed, isolated molecules, 298.15 K)

## C3H6N2O3 (±0.8 kJ/mol)

| isomer | relative enthalpy (kJ/mol) |
| --- | --- |
| C/N=C(\O)C[N+](=O)[O-] | 0 |
| C/N=C(/O)C[N+](=O)[O-] | 8 |

## C9H14O3 (±0.9 kJ/mol)

| isomer | relative enthalpy (kJ/mol) |
| --- | --- |
| CC(=O)O[C@H]1CO[C@H](C2CC2)C1 | 0 |
| CC(=O)O[C@H]1CO[C@@H](C2CC2)C1 | 1 |

## C7H12S (±1.5 kJ/mol)

| isomer | relative enthalpy (kJ/mol) |
| --- | --- |
| C=CC1CCSCC1 | 0 |
| CS[C@@H]1[C@H]2CCC[C@H]21 | 36 |
| CC/C=C(\S)C1CC1 | 84 |
| SC/C=C/CC1CC1 | 100 |
| C#CCSCC(C)C | 128 |
| C#CCCSCCC | 132 |

## C4H6N2S (±1.4 kJ/mol)

| isomer | relative enthalpy (kJ/mol) |
| --- | --- |
| Nc1cscc1N | 0 |
| Nc1[nH]ccc1S | 5 |
| NCc1nccs1 | 8 |
| CNc1ccsn1 | 13 |
| NCc1cnsc1 | 25 |
| N#CC/N=C/CS | 88 |
| C=C[C@H](N)SC#N | 91 |
| [N-]=[N+]=C/C=C/CS | 198 |

## C8H12O4 (±0.9 kJ/mol)

| isomer | relative enthalpy (kJ/mol) |
| --- | --- |
| COC(=O)C/C=C/C(=O)CCO | 0 |
| COC(=O)C/C=C\C(=O)CCO | 2 |

## C5H9Cl2N (±0.8 kJ/mol)

| isomer | relative enthalpy (kJ/mol) |
| --- | --- |
| C[C@H]1[C@H](Cl)CN[C@H]1Cl | 0 |
| C[C@@H]1[C@@H](Cl)CN[C@H]1Cl | 3 |
| C[C@H]1[C@@H](Cl)CN[C@@H]1Cl | 5 |
| C[C@H]1[C@@H](Cl)CN[C@H]1Cl | 8 |

## C8H12N4O3 (±1 kJ/mol)

| isomer | relative enthalpy (kJ/mol) |
| --- | --- |
| OCC[C@H]1c2cnnnc2CO[C@@H]1NO | 0 |
| OCC[C@H]1c2cnnnc2CO[C@H]1NO | 4 |

## C12H13NO2 (±1 kJ/mol)

| isomer | relative enthalpy (kJ/mol) |
| --- | --- |
| C/C=C(/c1ccc([N+](=O)[O-])cc1)C1CC1 | 0 |
| C/C=C(\c1ccc([N+](=O)[O-])cc1)C1CC1 | 1 |